Calculated isomers (gas phase, 298.15 K)

**C9H10ClNO (±0.5 kcal/mol)**

isomer	enthalpy above the lowest of these (kcal/mol)
NC(=O)c1cccc(CCCl)c1	0.0
NC(=O)CCc1cccc(Cl)c1	0.3
CC(=O)Nc1ccc(C)cc1Cl	1.3
Cc1cccc(NC(=O)CCl)c1	4.4
CC(=O)Nc1ccc(CCl)cc1	4.4
CC(=O)Nc1cccc(CCl)c1	4.4
CCC(=O)Nc1cccc(Cl)c1	4.7
CCNC(=O)c1cccc(Cl)c1	5.6
CC(=O)c1cccc(NCCl)c1	15.2
CC(=O)CNc1cccc(Cl)c1	18.6
CC(=O)c1cc(CN)ccc1Cl	20.7
OCc1cc(Cl)cc(C2CC2)n1	36.7

**C9H16F2O (±0.2 kcal/mol)**

isomer	enthalpy above the lowest of these (kcal/mol)
CC(C)(C)[C@H]1CC[C@@H]1OC(F)F	0.0
CC(C)(C)[C@H]1CC[C@H]1OC(F)F	3.6

**C2H4OS2 (±0.2 kcal/mol)**

isomer	enthalpy above the lowest of these (kcal/mol)
O=C(S)CS	0.0
OC(=S)CS	3.7
C[S@](=O)C=S	37.4

**C4H10FNO2S (±0.4 kcal/mol)**

isomer	enthalpy above the lowest of these (kcal/mol)
CCCS(=O)(=O)NCF	0.0
CS(=O)(=O)C[C@H](N)CF	6.6
C[S@](=O)[C@@](N)(O)CCF	9.7
CCCNS(=O)(=O)CF	11.0